# Proton affinities, computed (gas phase, 298.15 K, ±1.9 kJ/mol)

## C=CC(Oc1ccccc1)S(C)=O

ion formed: atom; proton affinity (kJ/mol)
C=CC(Oc1ccccc1)S(C)=[OH+]: O; 901

## C#CC(O)CC(F)F

C#CC([OH2+])CC(F)F: O; 778

## CC(N=[N+]=[N-])N(C)C

CC(N=[N+]=[N-])[NH+](C)C: N; 928